## Reaction enthalpies from bond strengths (calculated, gas phase, 298.15 K, bond dissociation enthalpies in kcal/mol, from a machine-learned potential, ±0.6 kcal/mol)

Cc1cccc(C(=O)OCN)c1 + hydrogen sulfide, S -> NCOC(=O)c1cccc(S)c1 + methane, C; broken C-C in Cc1cccc(C(=O)OCN)c1 102.1, S-H in hydrogen sulfide, S 90.9; formed C-S in NCOC(=O)c1cccc(S)c1 86.3, C-H in methane, C 104.7; ΔH 193.0 - 191.0 = 2.0 kcal/mol

Cc1cccc(C(=O)OCO)c1 + chloromethane, CCl -> methane, C + Cc1ccc(Cl)c(C(=O)OCO)c1; broken H-C in Cc1cccc(C(=O)OCO)c1 114.2, C-Cl in chloromethane, CCl 83.6; formed H-C in methane, C 104.7, C-Cl in Cc1ccc(Cl)c(C(=O)OCO)c1 92.9; ΔH 197.8 - 197.6 = 0.2 kcal/mol

N#CCOC(=O)c1cccc(C=O)c1 + hydrogen, [H][H] -> O=Cc1cccc(C(=O)O)c1 + acetonitrile, CC#N; broken O-C in N#CCOC(=O)c1cccc(C=O)c1 76.9, H-H in hydrogen, [H][H] 104.1; formed O-H in O=Cc1cccc(C(=O)O)c1 110.2, C-H in acetonitrile, CC#N 96.3; ΔH 181.0 - 206.5 = -25.5 kcal/mol